Enthalpies of isomers (calculated, gas phase, 298.15 K)

**C10H11NO2 (±2 kJ/mol)**

isomer: enthalpy above the lowest of these (kJ/mol)
- COC(=O)c1cncc(C2CC2)c1: 0.0
- CC(=O)Oc1cncc(C2CC2)c1: 5.6
- CC(C)c1cc(-c2ccco2)on1: 102.7

**C13H15NO2 (±3 kJ/mol)**

- Cc1ccc([C@H]2CC[C@@H](C(N)=O)C2=O)cc1: 0.0
- CC(=O)[C@H]1CC[C@@H](c2ccc(N)cc2)C1=O: 61.1
- Nc1ccc([C@H]2CC[C@@H]([C@@H]3CO3)C2=O)cc1: 185.7
- CC#CCN(C=O)Cc1ccc(OC)cc1: 280.2
- CC#CCC(=N)OCc1ccc(OC)cc1: 306.0

**C9H17O2P (±0.9 kJ/mol)**

- C=C[C@H](CCO)O/C=C/P(C)C: 0.0
- C=C[C@H](CCO)O/C=C\P(C)C: 0.2